Conformers, computed (isolated molecules, atoms numbered as in the SMILES, hydrogens last, machine-learned potential, ±0.004 eV)

CC(C)CC(=O)CCN:

conformer  shape                                                                                       energy above the lowest (eV)
1          C1-C2-C4-C5 68°; C2-C4-C5-O6 17°; C4-C5-C7-C8 -171°; C5-C7-C8-N9 65°; C7-C8-N9-H23 -74°     0.000
2          C1-C2-C4-C5 58°; C2-C4-C5-O6 -121°; C4-C5-C7-C8 171°; C5-C7-C8-N9 -65°; C7-C8-N9-H23 -168°  0.030
3          C1-C2-C4-C5 69°; C2-C4-C5-O6 15°; C4-C5-C7-C8 93°; C5-C7-C8-N9 67°; C7-C8-N9-H23 65°        0.073
4          C1-C2-C4-C5 168°; C2-C4-C5-O6 -14°; C4-C5-C7-C8 48°; C5-C7-C8-N9 55°; C7-C8-N9-H23 179°     0.073
5          C1-C2-C4-C5 168°; C2-C4-C5-O6 -15°; C4-C5-C7-C8 170°; C5-C7-C8-N9 177°; C7-C8-N9-H23 -176°  0.076

CC(C)CC(=O)CN:

conformer  shape                                                                    energy above the lowest (eV)
1          C1-C2-C4-C5 -68°; C2-C4-C5-O6 -20°; C4-C5-C7-N8 172°; C5-C7-N8-H20 -65°  0.000
2          C1-C2-C4-C5 64°; C2-C4-C5-O6 -95°; C4-C5-C7-N8 -162°; C5-C7-N8-H20 -29°  0.050
3          C1-C2-C4-C5 63°; C2-C4-C5-O6 0°; C4-C5-C7-N8 -180°; C5-C7-N8-H20 -57°    0.068

CC(C)CC(=O)COO:

conformer  shape                                                                                                                      energy above the lowest (eV)
1          C1-C2-C4-C5 69°; C2-C4-C5-O6 20°; C4-C5-C7-O8 -168°; C5-C7-O8-O9 -68°; C7-O8-O9-H21 80°; hydrogen bond O9-H···O6 2.06 Å    0.000
2          C1-C2-C4-C5 170°; C2-C4-C5-O6 -20°; C4-C5-C7-O8 -179°; C5-C7-O8-O9 -66°; C7-O8-O9-H21 83°; hydrogen bond O9-H···O6 2.10 Å  0.005
3          C1-C2-C4-C5 -62°; C2-C4-C5-O6 -61°; C4-C5-C7-O8 -173°; C5-C7-O8-O9 -67°; C7-O8-O9-H21 81°; hydrogen bond O9-H···O6 2.08 Å  0.013
4          C1-C2-C4-C5 58°; C2-C4-C5-O6 74°; C4-C5-C7-O8 -178°; C5-C7-O8-O9 -66°; C7-O8-O9-H21 83°; hydrogen bond O9-H···O6 2.09 Å    0.054
5          C1-C2-C4-C5 58°; C2-C4-C5-O6 75°; C4-C5-C7-O8 171°; C5-C7-O8-O9 68°; C7-O8-O9-H21 -80°; hydrogen bond O9-H···O6 2.07 Å     0.056

CC(C)CC(=O)COc1ccccc1:

conformer  shape                                                                                       energy above the lowest (eV)
1          C1-C2-C4-C5 168°; C2-C4-C5-O6 -14°; C4-C5-C7-O8 -27°; C5-C7-O8-C9 -71°; C7-O8-C9-C10 -180°  0.000
2          C1-C2-C4-C5 -170°; C2-C4-C5-O6 18°; C4-C5-C7-O8 30°; C5-C7-O8-C9 67°; C7-O8-C9-C10 4°       0.002
3          C1-C2-C4-C5 -69°; C2-C4-C5-O6 -13°; C4-C5-C7-O8 25°; C5-C7-O8-C9 73°; C7-O8-C9-C10 180°     0.005
4          C1-C2-C4-C5 60°; C2-C4-C5-O6 -113°; C4-C5-C7-O8 28°; C5-C7-O8-C9 71°; C7-O8-C9-C10 -180°    0.013
5          C1-C2-C4-C5 177°; C2-C4-C5-O6 87°; C4-C5-C7-O8 38°; C5-C7-O8-C9 76°; C7-O8-C9-C10 178°      0.047

CC(C)CC(=O)Cc1ccncc1:

conformer  shape                                                                   energy above the lowest (eV)
1          C1-C2-C4-C5 -169°; C2-C4-C5-O6 19°; C4-C5-C7-C8 78°; C5-C7-C8-C9 -119°  0.000
2          C1-C2-C4-C5 67°; C2-C4-C5-O6 29°; C4-C5-C7-C8 79°; C5-C7-C8-C9 66°      0.000
3          C1-C2-C4-C5 -68°; C2-C4-C5-O6 -14°; C4-C5-C7-C8 62°; C5-C7-C8-C9 -111°  0.026
4          C1-C2-C4-C5 175°; C2-C4-C5-O6 117°; C4-C5-C7-C8 103°; C5-C7-C8-C9 59°   0.030

CCC(=O)CB(O)O:

conformer  shape                                                                                                                     energy above the lowest (eV)
1          C1-C2-C3-O4 -3°; C2-C3-C5-B6 148°; C3-C5-B6-O7 21°; C5-B6-O7-H16 -2°; C5-B6-O8-H17 -178°; hydrogen bond O7-H···O4 1.90 Å  0.000
2          C1-C2-C3-O4 -111°; C2-C3-C5-B6 139°; C3-C5-B6-O7 27°; C5-B6-O7-H16 -2°; C5-B6-O8-H17 2°; hydrogen bond O7-H···O4 1.93 Å   0.181
3          C1-C2-C3-O4 73°; C2-C3-C5-B6 68°; C3-C5-B6-O7 87°; C5-B6-O7-H16 -179°; C5-B6-O8-H17 -3°                                   0.330